# Computed deprotonation enthalpies (isolated molecules, 298.15 K, ±0.5 kcal/mol)

## CC(OS(C)(=O)=O)S(C)(=O)=O

ion formed,atom,deprotonation enthalpy (kcal/mol)
[CH2-]S(=O)(=O)OC(C)S(C)(=O)=O,C,348.2
C[C-](OS(C)(=O)=O)S(C)(=O)=O,C,352.0
[CH2-]S(=O)(=O)C(C)OS(C)(=O)=O,C,352.1

## CC(=O)CC(=O)NCO

ion formed,atom,deprotonation enthalpy (kcal/mol)
CC(=O)[CH-]C(=O)NCO,C,335.4
CC(=O)CC(=O)[N-]CO,N,346.9
[CH2-]C(=O)CC(=O)NCO,C,348.9
CC(=O)CC(=O)NC[O-],O,355.0

## N#Cc1cc2cccc(N)c2[nH]1

ion formed,atom,deprotonation enthalpy (kcal/mol)
N#Cc1cc2cccc(N)c2[n-]1,N,330.9
N#Cc1cc2cccc([NH-])c2[nH]1,N,350.0

## CCc1cccc2cc(C)[nH]c12

ion formed,atom,deprotonation enthalpy (kcal/mol)
CCc1cccc2cc(C)[n-]c12,N,348.8

## NCN1CCC(C=O)C1

ion formed,atom,deprotonation enthalpy (kcal/mol)
NCN1CC[C-](C=O)C1,C,360.4
[NH-]CN1CCC(C=O)C1,N,385.3